# Computed bonds broken and formed (isolated molecules, 298.15 K, bond dissociation enthalpies in kJ/mol, machine-learned potential, ±2 kJ/mol)

C=Cc1nc(CN)c[nH]1 + chlorine (ClCl) → hydrogen chloride (Cl) + C=Cc1nc(C(N)Cl)c[nH]1: ΔH -145 kJ/mol
  broken: H-C in C=Cc1nc(CN)c[nH]1 342, Cl-Cl in chlorine (ClCl) 242
  formed: H-Cl in hydrogen chloride (Cl) 431, C-Cl in C=Cc1nc(C(N)Cl)c[nH]1 298

C=Cc1nc(CO)c[nH]1 + hydrogen sulfide (S) → OCS + C=Cc1ncc[nH]1: ΔH 27 kJ/mol
  broken: C-C in C=Cc1nc(CO)c[nH]1 444, S-H in hydrogen sulfide (S) 380
  formed: C-S in OCS 305, C-H in C=Cc1ncc[nH]1 492

C=Cc1nc(NC(C)=O)c[nH]1 + hydrogen ([H][H]) → C=Cc1nc(NC=O)c[nH]1 + methane (C): ΔH -27 kJ/mol
  broken: C-C in C=Cc1nc(NC(C)=O)c[nH]1 374, H-H in hydrogen ([H][H]) 435
  formed: C-H in C=Cc1nc(NC=O)c[nH]1 398, C-H in methane (C) 438